# Calculated vibrations (gas phase, harmonic)

## CN(C)c1nncc(Cl)c1C(C)(C)CN, C10H17ClN4

Vibrational wavenumbers, cm⁻¹: 51, 77, 109, 132, 146, 171, 181, 196, 207, 223, 240, 255, 268, 285, 288, 308, 331, 357, 381, 413, 433, 435, 508, 544, 582, 613, 622, 649, 760, 810, 832, 844, 884, 893, 918, 954, 967, 988, 1044, 1073, 1084, 1108, 1121, 1133, 1153, 1183, 1187, 1196, 1201, 1236, 1255, 1287, 1300, 1358, 1386, 1400, 1407, 1422, 1431, 1445, 1479, 1484, 1490, 1494, 1499, 1507, 1510, 1512, 1520, 1528, 1547, 1564, 1644, 2989, 3020, 3039, 3045, 3052, 3087, 3091, 3094, 3107, 3129, 3144, 3146, 3159, 3185, 3204, 3526, 3615
Zero-point energy: 7.357 eV
Entropy at 298.15 K (vibrations below 60 cm^-1 counted as 60): 516.9 J/(mol K)
Rotational constants (GHz): 0.699, 0.519, 0.366

## CN(C)c1nncc(P(C)C)n1, C7H13N4P

Vibrational wavenumbers, cm⁻¹: 13, 58, 92, 96, 118, 128, 133, 177, 194, 210, 234, 240, 277, 333, 371, 410, 458, 539, 571, 664, 683, 699, 737, 813, 831, 856, 879, 888, 923, 970, 996, 1035, 1079, 1104, 1136, 1167, 1176, 1211, 1265, 1297, 1318, 1333, 1434, 1446, 1454, 1462, 1464, 1475, 1480, 1491, 1492, 1509, 1513, 1540, 1554, 1588, 3011, 3018, 3035, 3038, 3107, 3109, 3125, 3126, 3134, 3147, 3165, 3174, 3204
Zero-point energy: 5.518 eV
Entropy at 298.15 K (vibrations below 60 cm^-1 counted as 60): 493.2 J/(mol K)
Rotational constants (GHz): 1.535, 0.525, 0.409

## CN(C)c1nncc(S(=O)(=O)c2cc(CO)ccn2)n1, C11H13N5O3S

Vibrational wavenumbers, cm⁻¹: 16, 23, 38, 50, 64, 89, 96, 120, 126, 131, 142, 188, 200, 220, 246, 247, 259, 277, 289, 345, 377, 408, 430, 448, 475, 530, 536, 566, 575, 594, 619, 676, 705, 744, 750, 808, 855, 860, 879, 898, 925, 998, 1001, 1008, 1034, 1046, 1075, 1101, 1104, 1111, 1135, 1137, 1154, 1174, 1181, 1212, 1224, 1244, 1263, 1273, 1295, 1298, 1327, 1386, 1419, 1428, 1449, 1459, 1462, 1492, 1496, 1505, 1511, 1513, 1514, 1542, 1577, 1603, 1608, 1650, 3009, 3018, 3024, 3045, 3112, 3114, 3166, 3176, 3186, 3201, 3230, 3245, 3865
Zero-point energy: 6.771 eV
Entropy at 298.15 K (vibrations below 60 cm^-1 counted as 60): 606.7 J/(mol K)
Rotational constants (GHz): 0.472, 0.208, 0.169

## CN(C)c1nnccc1F, C6H8FN3

Vibrational wavenumbers, cm⁻¹: 80, 119, 165, 210, 245, 262, 326, 349, 386, 474, 504, 563, 597, 623, 729, 780, 859, 876, 961, 978, 1057, 1083, 1124, 1129, 1177, 1191, 1217, 1272, 1291, 1348, 1411, 1451, 1465, 1488, 1501, 1505, 1513, 1541, 1593, 1653, 2996, 3016, 3103, 3105, 3163, 3186, 3202, 3223
Zero-point energy: 3.849 eV
Entropy at 298.15 K (vibrations below 60 cm^-1 counted as 60): 388.7 J/(mol K)
Rotational constants (GHz): 2.144, 1.270, 0.836